Geometry and vibrations of CC(=O)C/C=C\C=N\CC(C)=O, C9H13NO2, computed (gas phase, Å, at the energy minimum)

25
C9H13NO2
C -3.8372 2.6992 -0.0198
C -2.5754 2.6507 0.8009
O -2.1774 3.6031 1.4305
C -1.8400 1.3193 0.7988
C -0.4892 1.3968 1.4329
C 0.6194 0.7562 1.0354
C 0.7125 -0.1410 -0.1064
N 1.8147 -0.7179 -0.3905
C 1.8135 -1.5907 -1.5430
C 2.3217 -2.9875 -1.2107
C 3.3544 -3.1085 -0.1275
O 1.9091 -3.9392 -1.8344
H -4.3719 3.6231 0.1749
H -4.4707 1.8409 0.2031
H -3.5790 2.6440 -1.0780
H -2.4789 0.6235 1.3557
H -1.8124 0.9390 -0.2222
H -0.4282 2.0451 2.2967
H 1.5408 0.8926 1.5857
H -0.1811 -0.3100 -0.7151
H 0.8369 -1.6906 -2.0270
H 2.5193 -1.1849 -2.2751
H 3.7345 -4.1244 -0.0997
H 4.1601 -2.3944 -0.2943
H 2.9044 -2.8443 0.8291

Harmonic vibrations (cm^-1): 16, 26, 36, 48, 70, 112, 129, 142, 174, 196, 260, 302, 379, 410, 441, 450, 474, 534, 560, 594, 650, 739, 796, 850, 868, 885, 952, 976, 1003, 1014, 1033, 1052, 1077, 1098, 1165, 1191, 1226, 1231, 1262, 1267, 1330, 1341, 1384, 1399, 1400, 1441, 1455, 1463, 1467, 1474, 1478, 1487, 1665, 1707, 1777, 1783, 3004, 3011, 3032, 3044, 3052, 3058, 3093, 3114, 3122, 3166, 3168, 3180, 3196
Zero-point energy: 128.6 kcal/mol
Entropy at 298.15 K (vibrations below 60 cm^-1 counted as 60): 502.4 J/(mol K)
Rotational constants (GHz): 2.575, 0.267, 0.250